## Bond strengths of OCc1nc(F)cs1 (computed, isolated molecules, 298.15 K, machine-learned potential, ±1.9 kJ/mol)

bond: radicals formed | bond dissociation enthalpy (kJ/mol)
C-H: O[CH]c1nc(F)cs1 + [H] (hydrogen atom) | 325.7
C-O: [OH] (hydroxyl radical) + [CH2]c1nc(F)cs1 | 330.3
C-C: [CH2]O + Fc1cs[c]n1 | 423.8
O-H: [O]Cc1nc(F)cs1 + [H] (hydrogen atom) | 441.2
C-H: OCc1nc(F)[c]s1 + [H] (hydrogen atom) | 506.0
C-F: OCc1n[c]cs1 + [F] (fluorine atom) | 532.3